Computed bond strengths (gas phase, 298.15 K, from a machine-learned potential, ±0.5 kcal/mol)

**C#CCCCCCC#C**

bond	radicals formed	bond dissociation enthalpy (kcal/mol)
C-H	[C]#CCCCCCC#C + hydrogen atom, [H]	133.1
C-C	[C]#C + C#CCCCC[CH2]	125.3
C-H	C#CC[CH]CCCC#C + hydrogen atom, [H]	100.1
C-H	C#CCC[CH]CCC#C + hydrogen atom, [H]	99.7
C-C	C#CC[CH2] + C#CCC[CH2]	90.3
C-H	C#C[CH]CCCCC#C + hydrogen atom, [H]	89.2
C-C	C#C[CH2] + C#CCCC[CH2]	78.6

**C#CCCCCCC(=O)O**

bond	radicals formed	bond dissociation enthalpy (kcal/mol)
C-H	[C]#CCCCCCC(=O)O + hydrogen atom, [H]	133.2
C-C	[C]#C + [CH2]CCCCC(=O)O	125.2
O-H	C#CCCCCCC([O])=O + hydrogen atom, [H]	109.4
C-O	C#CCCCCC[C]=O + hydroxyl radical, [OH]	109.3
C-H	C#CC[CH]CCCC(=O)O + hydrogen atom, [H]	100.1
C-H	C#CCC[CH]CCC(=O)O + hydrogen atom, [H]	99.5
C-H	C#CCCC[CH]CC(=O)O + hydrogen atom, [H]	99.3
C-H	C#CCCCC[CH]C(=O)O + hydrogen atom, [H]	93.9
C-C	C#CCCCC[CH2] + O=[C]O	93.2
C-C	C#CC[CH2] + [CH2]CCC(=O)O	90.2
C-H	C#C[CH]CCCCC(=O)O + hydrogen atom, [H]	89.5
C-C	C#CCC[CH2] + [CH2]CC(=O)O	89.4
C-C	C#CCCC[CH2] + [CH2]C(=O)O	86.0
C-C	C#C[CH2] + [CH2]CCCC(=O)O	78.5